**Computed conformers (isolated molecules, atoms numbered as in the SMILES, hydrogens last, from a machine-learned potential, ±0.4 kJ/mol)**

CC(=O)O/C=C/c1cccc(OC(F)(F)F)c1

conformer,shape,relative energy (kJ/mol)
1,C1-C2-O4-C5 -179°; C2-O4-C5-C6 -179°; C5-C6-C7-C8 9°; C10-C11-O12-C13 -92°; C11-O12-C13-F14 -60°,0.0
2,C1-C2-O4-C5 179°; C2-O4-C5-C6 178°; C5-C6-C7-C8 -13°; C10-C11-O12-C13 3°; C11-O12-C13-F14 -62°,1.5
3,C1-C2-O4-C5 -179°; C2-O4-C5-C6 179°; C5-C6-C7-C8 166°; C10-C11-O12-C13 -173°; C11-O12-C13-F14 -65°,1.8
4,C1-C2-O4-C5 179°; C2-O4-C5-C6 -177°; C5-C6-C7-C8 18°; C10-C11-O12-C13 -177°; C11-O12-C13-F14 178°,1.9
5,C1-C2-O4-C5 -179°; C2-O4-C5-C6 -178°; C5-C6-C7-C8 -166°; C10-C11-O12-C13 0°; C11-O12-C13-F14 -60°,1.9

CC(=O)O/C=C/c1cccc(S)c1

conformer,shape,relative energy (kJ/mol)
1,C1-C2-O4-C5 -179°; C2-O4-C5-C6 -180°; C5-C6-C7-C8 13°; C10-C11-S12-H22 -2°,0.0
2,C1-C2-O4-C5 -180°; C2-O4-C5-C6 -179°; C5-C6-C7-C8 -164°; C10-C11-S12-H22 176°,0.0
3,C1-C2-O4-C5 -179°; C2-O4-C5-C6 -177°; C5-C6-C7-C8 -164°; C10-C11-S12-H22 -4°,0.5
4,C1-C2-O4-C5 179°; C2-O4-C5-C6 0°; C5-C6-C7-C8 23°; C10-C11-S12-H22 179°,14.7
5,C1-C2-O4-C5 179°; C2-O4-C5-C6 0°; C5-C6-C7-C8 -155°; C10-C11-S12-H22 -6°,14.8

CC(=O)O/C=C\c1cccc(S)c1

conformer,shape,relative energy (kJ/mol)
1,C1-C2-O4-C5 180°; C2-O4-C5-C6 -179°; C5-C6-C7-C8 179°; C10-C11-S12-H22 -2°,0.0
2,C1-C2-O4-C5 180°; C2-O4-C5-C6 176°; C5-C6-C7-C8 -173°; C10-C11-S12-H22 -176°,0.6
3,C1-C2-O4-C5 -180°; C2-O4-C5-C6 -178°; C5-C6-C7-C8 -2°; C10-C11-S12-H22 2°,1.2
4,C1-C2-O4-C5 -179°; C2-O4-C5-C6 -177°; C5-C6-C7-C8 -5°; C10-C11-S12-H22 175°,1.3

CC(=O)Oc1cccc(/C=C/CC#N)c1

conformer,shape,relative energy (kJ/mol)
1,C1-C2-O4-C5 -180°; C2-O4-C5-C6 -133°; C8-C9-C10-C11 159°; C10-C11-C12-C13 -1°,0.0
2,C1-C2-O4-C5 -179°; C2-O4-C5-C6 59°; C8-C9-C10-C11 169°; C10-C11-C12-C13 0°,1.4
3,C1-C2-O4-C5 179°; C2-O4-C5-C6 -59°; C8-C9-C10-C11 -10°; C10-C11-C12-C13 1°,1.8
4,C1-C2-O4-C5 -179°; C2-O4-C5-C6 -129°; C8-C9-C10-C11 159°; C10-C11-C12-C13 -123°,3.5
5,C1-C2-O4-C5 180°; C2-O4-C5-C6 -125°; C8-C9-C10-C11 6°; C10-C11-C12-C13 -124°,5.1

CC(=O)Oc1cccc(/C=C\CC#N)c1

conformer,shape,relative energy (kJ/mol)
1,C1-C2-O4-C5 -178°; C2-O4-C5-C6 -124°; C8-C9-C10-C11 140°; C10-C11-C12-C13 102°,0.0
2,C1-C2-O4-C5 178°; C2-O4-C5-C6 -130°; C8-C9-C10-C11 138°; C10-C11-C12-C13 -138°,3.4
3,C1-C2-O4-C5 179°; C2-O4-C5-C6 107°; C8-C9-C10-C11 -44°; C10-C11-C12-C13 103°,6.3
4,C1-C2-O4-C5 180°; C2-O4-C5-C6 -125°; C8-C9-C10-C11 -45°; C10-C11-C12-C13 104°,6.5

CC(=O)Oc1cccc(/C=C\F)c1

conformer,shape,relative energy (kJ/mol)
1,C1-C2-O4-C5 179°; C2-O4-C5-C6 -64°; C8-C9-C10-C11 180°,0.0
2,C1-C2-O4-C5 180°; C2-O4-C5-C6 -125°; C8-C9-C10-C11 -2°,0.5
3,C1-C2-O4-C5 180°; C2-O4-C5-C6 -63°; C8-C9-C10-C11 0°,0.8
4,C1-C2-O4-C5 -2°; C2-O4-C5-C6 99°; C8-C9-C10-C11 -174°,15.9
5,C1-C2-O4-C5 0°; C2-O4-C5-C6 -90°; C8-C9-C10-C11 2°,16.4